Distorted molecules: calculated positions (Å), displacements from the relaxed shape (Å), forces (eV/Å, ±0.009) and work on the way back, half of force times distance (eV); atoms in the order of the SMILES, hydrogens last

# C=C/C=C(/CF)C(=O)O

Positions:
C1 -1.127 -2.319 -1.615
C2 -0.687 -1.483 -0.863
C3 -0.162 -0.270 -0.749
C4 0.275 0.587 0.195
C5 0.811 1.944 -0.174
F6 0.781 2.124 -1.544
C7 0.256 0.275 1.640
O8 -0.116 -0.741 2.171
O9 0.731 1.320 2.362
H10 -1.538 -3.309 -1.487
H11 -1.071 -1.927 -2.622
H12 -0.768 -1.998 0.437
H13 -0.103 0.076 -1.773
H14 0.213 2.735 0.279
H15 1.842 2.060 0.156
H16 0.684 1.046 3.286

Displacements:
C1 0.000 0.000 0.000
C2 0.019 0.118 -0.300
C3 0.000 0.000 0.000
C4 0.000 0.000 0.000
C5 0.000 0.000 0.000
F6 0.000 0.000 0.000
C7 0.000 0.000 0.000
O8 0.000 0.000 0.000
O9 0.000 0.000 0.000
H10 0.000 0.000 0.000
H11 0.000 0.000 0.000
H12 0.000 0.000 0.000
H13 0.000 0.000 0.000
H14 0.000 0.000 0.000
H15 0.000 0.000 0.000
H16 0.000 0.000 0.000

Forces:
C1 -2.901 -4.650 -8.304
C2 0.929 -1.592 15.060
C3 1.719 4.656 -2.579
C4 -0.225 -0.555 0.178
C5 -0.039 0.018 -0.208
F6 0.031 0.042 0.090
C7 -0.051 -0.165 0.180
O8 0.047 0.126 -0.030
O9 0.017 0.051 -0.026
H10 0.163 0.245 0.419
H11 -0.409 -0.660 -1.138
H12 0.237 1.393 -3.409
H13 0.474 1.163 -0.270
H14 0.005 -0.042 0.011
H15 -0.003 -0.025 0.016
H16 0.004 -0.005 0.010

Work:
C1 0.000
C2 2.344
C3 0.000
C4 0.000
C5 0.000
F6 0.000
C7 0.000
O8 0.000
O9 0.000
H10 0.000
H11 0.000
H12 0.000
H13 0.000
H14 0.000
H15 0.000
H16 0.000

Sum of the work: 2.344 eV. Energy above the relaxed shape: 2.785 eV

# CC(=O)[C@H]1CC[C@@H](N)C1=O

Positions:
C1 -1.561 0.401 2.417
C2 -1.525 0.259 0.895
O3 -2.134 0.934 0.099
C4 -0.481 -0.777 0.390
C5 -0.673 -1.036 -1.088
C6 0.241 -0.043 -1.847
C7 1.535 -0.040 -0.925
N8 2.336 1.041 -1.177
C9 0.949 -0.176 0.488
O10 1.459 0.202 1.480
H11 -1.947 -0.514 2.834
H12 -0.571 0.544 2.814
H13 -2.196 1.279 2.656
H14 -0.558 -1.663 1.026
H15 -1.702 -0.948 -1.453
H16 -0.362 -2.112 -1.336
H17 0.447 -0.384 -2.842
H18 -0.231 0.925 -1.812
H19 2.044 -0.976 -1.107
H20 3.062 1.117 -0.443
H21 1.889 1.947 -1.066

Displacements:
C1 0.008 -0.013 0.021
C2 -0.040 -0.020 -0.009
O3 0.003 -0.023 -0.042
C4 0.018 -0.014 0.008
C5 0.006 0.034 0.018
C6 -0.009 0.043 -0.023
C7 0.046 0.007 0.015
N8 -0.034 -0.034 -0.005
C9 0.038 -0.015 0.017
O10 -0.005 -0.003 0.002
H11 0.038 -0.011 0.021
H12 -0.005 0.013 0.008
H13 0.002 0.021 -0.004
H14 -0.013 -0.029 -0.011
H15 0.013 0.008 -0.039
H16 0.004 -0.017 -0.026
H17 -0.032 -0.009 0.004
H18 -0.018 0.021 0.030
H19 -0.013 -0.004 -0.011
H20 -0.026 0.019 0.015
H21 0.040 0.007 0.015

Forces:
C1 -1.061 1.080 -0.997
C2 1.457 -0.118 0.415
O3 -0.263 -0.036 0.460
C4 -0.534 0.289 0.016
C5 0.313 -1.722 -1.405
C6 0.667 -1.178 2.148
C7 -3.364 -1.258 -0.611
N8 3.014 2.600 0.804
C9 -1.723 -0.568 -1.969
O10 1.238 0.746 2.016
H11 -0.304 -0.267 0.248
H12 0.490 0.035 -0.052
H13 0.303 -0.716 0.058
H14 0.096 0.070 -0.055
H15 0.117 0.060 0.430
H16 -0.243 1.422 0.336
H17 0.137 0.140 -0.483
H18 0.003 0.471 -0.230
H19 0.396 -0.361 -0.160
H20 -0.206 -0.325 -0.684
H21 -0.533 -0.365 -0.286

Work:
C1 0.022
C2 0.030
O3 0.010
C4 0.007
C5 0.041
C6 0.053
C7 0.086
N8 0.097
C9 0.045
O10 0.002
H11 0.002
H12 0.001
H13 0.007
H14 0.001
H15 0.007
H16 0.017
H17 0.004
H18 -0.001
H19 0.001
H20 0.006
H21 0.014

Sum of the work: 0.452 eV. Energy above the relaxed shape: 0.452 eV

# OCCCO/C=C/Oc1ccccc1

Positions:
O1 -1.862 -4.638 -0.120
C2 -1.689 -4.278 1.223
C3 -0.425 -3.584 1.511
C4 -0.418 -2.146 1.032
O5 -0.531 -2.132 -0.373
C6 -0.603 -0.899 -0.971
C7 -0.471 0.264 -0.314
O8 -0.664 1.386 -1.140
C9 0.250 2.382 -0.901
C10 -0.100 3.671 -1.424
C11 0.768 4.729 -1.313
C12 2.057 4.560 -0.671
C13 2.364 3.329 -0.191
C14 1.521 2.234 -0.323
H15 -1.632 -3.851 -0.630
H16 -1.730 -5.263 1.814
H17 -2.565 -3.658 1.569
H18 -0.261 -3.553 2.627
H19 0.396 -4.109 1.106
H20 0.519 -1.635 1.299
H21 -1.211 -1.545 1.494
H22 -0.711 -0.979 -2.057
H23 -0.367 0.459 0.722
H24 -1.039 3.767 -1.907
H25 0.516 5.709 -1.676
H26 2.686 5.353 -0.569
H27 3.357 3.162 0.307
H28 1.770 1.272 0.023

Displacements:
O1 -0.015 0.004 0.014
C2 0.017 0.013 -0.006
C3 -0.022 -0.019 -0.015
C4 -0.027 -0.013 -0.011
O5 0.033 -0.002 0.000
C6 -0.022 0.011 -0.004
C7 0.019 -0.011 0.047
O8 -0.016 -0.024 -0.016
C9 -0.018 -0.031 0.037
C10 -0.007 0.006 0.006
C11 -0.015 -0.001 -0.018
C12 0.040 0.003 -0.003
C13 -0.002 0.026 -0.003
C14 0.022 0.013 -0.001
H15 0.006 0.005 0.018
H16 0.013 -0.036 0.031
H17 -0.014 0.017 0.007
H18 -0.019 -0.006 0.021
H19 -0.030 0.006 0.029
H20 -0.036 0.005 0.012
H21 -0.005 0.018 -0.006
H22 -0.008 -0.005 -0.019
H23 -0.006 0.030 0.022
H24 0.015 -0.013 0.002
H25 0.014 0.008 0.002
H26 -0.008 -0.038 -0.009
H27 0.034 0.008 0.015
H28 -0.017 0.031 -0.007

Forces:
O1 0.157 0.210 -0.496
C2 -2.006 -1.758 1.349
C3 0.275 1.529 1.798
C4 0.699 0.435 0.468
O5 -0.494 0.202 -0.793
C6 0.511 -0.569 0.753
C7 -0.786 -0.005 -2.291
O8 0.716 -0.015 1.164
C9 0.599 1.805 -0.917
C10 0.649 -1.218 0.690
C11 1.749 -0.170 0.922
C12 -3.609 -1.108 -1.240
C13 1.946 -0.864 0.936
C14 -1.913 0.095 -0.485
H15 -0.061 -0.192 -0.087
H16 0.001 1.390 -0.800
H17 0.703 -0.463 -0.156
H18 -0.215 -0.006 -1.004
H19 0.959 -0.606 -0.578
H20 0.002 -0.202 0.041
H21 -0.216 -0.246 -0.134
H22 0.009 0.231 0.603
H23 0.121 -0.026 0.654
H24 -0.718 0.140 -0.321
H25 -0.199 0.119 -0.191
H26 1.608 2.005 0.224
H27 -1.099 0.189 -0.546
H28 0.611 -0.899 0.439

Work:
O1 0.004
C2 0.033
C3 0.031
C4 0.015
O5 0.008
C6 0.010
C7 0.061
O8 0.015
C9 0.050
C10 0.004
C11 0.021
C12 0.072
C13 0.015
C14 0.020
H15 0.001
H16 0.037
H17 0.009
H18 0.008
H19 0.025
H20 0.000
H21 0.001
H22 0.006
H23 -0.006
H24 0.007
H25 0.001
H26 0.046
H27 0.022
H28 0.021

Sum of the work: 0.538 eV. Energy above the relaxed shape: 0.540 eV

# O=[N+]([O-])[C@H]1N[C@@H]1CF

Positions:
O1 1.607 0.671 -2.320
N2 0.778 1.029 -1.531
O3 -0.004 1.960 -1.599
C4 0.756 0.299 -0.245
N5 0.206 0.966 0.884
C6 -0.554 -0.114 0.210
C7 -0.675 -1.391 1.020
F8 -0.817 -2.489 0.184
H9 1.647 -0.252 -0.086
H10 -0.206 1.869 0.610
H11 -1.357 0.157 -0.400
H12 0.241 -1.541 1.647
H13 -1.559 -1.323 1.682

Displacements:
O1 -0.003 -0.029 0.015
N2 -0.021 -0.038 -0.026
O3 -0.004 -0.023 0.037
C4 -0.025 -0.022 -0.015
N5 0.039 -0.001 -0.017
C6 0.000 0.002 -0.017
C7 0.014 -0.017 -0.006
F8 0.022 -0.041 0.016
H9 -0.039 -0.003 0.016
H10 0.002 0.009 0.016
H11 0.027 0.003 0.012
H12 0.043 -0.008 0.012
H13 0.008 0.006 0.013

Forces:
O1 0.447 -0.049 -1.215
N2 -0.134 0.046 1.893
O3 -0.199 0.385 -0.900
C4 0.452 0.352 -0.471
N5 -0.925 0.432 0.185
C6 0.777 -1.195 1.596
C7 0.262 0.294 0.592
F8 -0.042 0.323 0.128
H9 0.561 -0.465 -0.144
H10 0.355 -0.524 0.024
H11 -1.190 0.408 -0.779
H12 -0.780 0.188 -0.561
H13 0.416 -0.196 -0.347

Work:
O1 0.009
N2 0.024
O3 0.021
C4 0.006
N5 0.020
C6 0.015
C7 0.002
F8 0.006
H9 0.011
H10 0.002
H11 0.020
H12 0.021
H13 0.001

Sum of the work: 0.158 eV. Energy above the relaxed shape: 0.159 eV

# N#C[C@H]1CO1

Positions:
N1 1.164 2.148 -0.992
C2 0.606 1.343 -0.416
C3 -0.241 0.384 0.353
C4 -0.232 -1.049 -0.076
O5 0.507 -0.587 1.095
H6 -1.116 0.801 0.869
H7 -1.108 -1.620 0.144
H8 0.332 -1.344 -0.927

Displacements:
N1 -0.045 0.055 0.013
C2 0.022 0.016 -0.010
C3 -0.018 0.008 0.018
C4 0.003 -0.015 -0.008
O5 0.014 0.015 0.017
H6 -0.032 0.000 0.037
H7 0.009 0.002 0.001
H8 -0.041 -0.007 -0.018

Forces:
N1 1.320 1.616 -1.275
C2 -2.305 -2.187 1.996
C3 0.861 -0.367 -0.543
C4 -0.056 1.535 1.260
O5 -0.590 -0.145 -0.887
H6 0.506 -0.093 -0.360
H7 -0.286 -0.283 0.175
H8 0.550 -0.076 -0.366

Work:
N1 -0.006
C2 0.053
C3 0.014
C4 0.017
O5 0.013
H6 0.015
H7 0.001
H8 0.008

Sum of the work: 0.114 eV. Energy above the relaxed shape: 0.119 eV

# O=C(CO)Cc1ccc(Cl)cc1

Positions:
O1 -1.972 -1.581 1.215
C2 -1.792 -0.783 0.447
C3 -2.158 -1.206 -1.000
O4 -2.450 -2.587 -1.199
C5 -1.381 0.591 0.616
C6 0.157 0.673 0.390
C7 1.002 -0.045 1.203
C8 2.381 -0.033 1.008
C9 2.900 0.798 -0.048
Cl10 4.699 0.736 -0.213
C11 2.017 1.585 -0.899
C12 0.595 1.469 -0.619
H13 -1.257 -1.064 -1.646
H14 -2.944 -0.592 -1.380
H15 -2.493 -2.963 -0.176
H16 -1.668 0.818 1.656
H17 -1.816 1.263 -0.091
H18 0.690 -0.686 2.020
H19 3.088 -0.625 1.682
H20 2.506 2.155 -1.574
H21 0.080 2.113 -1.204

Displacements:
O1 -0.033 0.032 -0.077
C2 0.041 0.032 0.062
C3 -0.023 0.035 0.031
O4 0.020 0.007 -0.098
C5 -0.026 -0.010 0.013
C6 0.018 0.000 0.003
C7 0.002 0.030 0.013
C8 0.008 -0.002 0.014
C9 0.011 0.026 -0.032
Cl10 0.099 -0.097 0.053
C11 -0.036 0.060 -0.072
C12 -0.085 0.002 0.002
H13 0.000 -0.042 0.002
H14 0.012 0.022 0.022
H15 -0.042 -0.051 0.013
H16 -0.056 -0.069 0.035
H17 0.041 -0.012 0.001
H18 0.099 0.019 0.051
H19 0.047 -0.015 0.068
H20 0.033 0.012 0.033
H21 0.055 0.060 0.048

Forces:
O1 -0.821 -6.246 7.798
C2 -0.836 3.356 -8.765
C3 2.151 -0.696 -1.407
O4 -0.356 -0.635 4.688
C5 1.971 1.054 1.540
C6 -2.614 -0.044 0.736
C7 1.683 -0.897 0.583
C8 1.183 0.648 -0.586
C9 -0.814 -0.333 0.214
Cl10 -1.588 0.393 -0.207
C11 -0.390 -3.983 4.710
C12 5.294 -0.262 -0.108
H13 -0.516 0.561 0.396
H14 -0.694 0.528 -0.177
H15 0.102 1.278 -3.641
H16 0.313 0.485 -0.367
H17 -0.635 0.245 -0.298
H18 -0.604 0.205 -0.179
H19 -1.138 0.972 -1.172
H20 0.733 1.919 -2.304
H21 -2.423 1.450 -1.457

Work:
O1 0.387
C2 0.235
C3 0.059
O4 0.235
C5 0.021
C6 0.022
C7 0.008
C8 0.000
C9 0.012
Cl10 0.103
C11 0.282
C12 0.225
H13 0.011
H14 0.000
H15 0.058
H16 0.032
H17 0.015
H18 0.033
H19 0.074
H20 0.014
H21 0.058

Sum of the work: 1.886 eV. Energy above the relaxed shape: 1.924 eV